Reaction enthalpies from bond strengths, computed (gas phase, 298.15 K, bond dissociation enthalpies in kcal/mol, machine-learned potential, ±0.5 kcal/mol)

O=[N+]([O-])CC1CC1 + hydrogen sulfide, S → O=[N+]([O-])CS + cyclopropane, C1CC1; broken C-C in O=[N+]([O-])CC1CC1 99.8, S-H in hydrogen sulfide, S 90.9; formed C-S in O=[N+]([O-])CS 72.1, C-H in cyclopropane, C1CC1 108.7; ΔH 190.7 - 180.8 = 9.9 kcal/mol

O=[N+]([O-])CC1CCC1 + hydrogen, [H][H] → cyclobutane, C1CCC1 + nitromethane, C[N+](=O)[O-]; broken C-C in O=[N+]([O-])CC1CCC1 91.8, H-H in hydrogen, [H][H] 104.1; formed C-H in cyclobutane, C1CCC1 99.8, C-H in nitromethane, C[N+](=O)[O-] 101.0; ΔH 195.9 - 200.8 = -4.9 kcal/mol